Geometry, computed (gas phase, Å, at the energy minimum)

25
C8H14O2S
H -2.1506 0.9655 -0.8840
S 1.0619 0.2718 -1.5506
H -0.3206 -3.4486 -0.2979
O 0.8379 1.2783 0.8655
C -1.9643 1.9714 -0.5032
C -0.5122 2.3785 -0.7901
H -0.8860 1.1252 1.8104
C 1.1479 -1.8602 0.2020
C 0.4855 1.3608 -0.2932
H 2.7375 -3.4066 0.2273
H -2.1072 3.0158 1.3737
H 0.9811 -3.2069 -1.5472
H 2.6093 -0.2752 0.1590
C -2.3726 2.0353 0.9627
H -2.6097 2.6536 -1.0604
H 0.4707 -1.4216 0.9211
C 1.7254 -3.2040 0.5467
H 1.4497 -3.6469 1.4909
C 0.6698 -3.0836 -0.5197
H -3.4546 1.9344 1.0311
H 2.6862 -1.3899 -1.2170
H -0.3761 2.5108 -1.8637
H -0.2865 3.3240 -0.2941
O -1.8385 0.9957 1.7572
C 2.0159 -0.8775 -0.5265
SMILES: O=C(CCCO)SCC1CC1

23
C7H12O3S
C -1.8512 0.0419 2.2339
C -0.5087 0.6664 2.0077
H -0.3416 1.4147 -2.3026
H 0.2783 -0.0853 2.0388
O -0.0544 -1.0324 -0.1992
H 0.9683 -2.1221 -1.7527
C 1.5966 0.4590 -2.4401
H -3.1502 -0.7477 3.8341
C -0.1115 0.1039 -0.6250
H 1.6670 0.5613 -3.5230
S -0.4055 1.5014 0.4080
H 3.3231 -0.8146 -2.4646
C 2.3394 -0.7965 -1.9985
C 0.1049 0.4471 -2.0759
H -1.9024 0.4814 4.3904
H -2.1343 -0.7308 1.5296
H -0.3194 1.4326 2.7574
O -2.8994 0.9475 2.5720
H 2.0817 1.3300 -1.9944
H 2.4894 -0.7832 -0.9158
O 1.6792 -1.9859 -2.3879
C -2.4450 0.0284 3.5696
H -0.4043 -0.3173 -2.6619
SMILES: O=C(CCCO)SC[C@H]1CO1

21
C6H11FO2S
C -0.1093 -2.0327 -0.2471
C 1.8488 -0.8107 0.8459
C -1.4439 1.7043 -1.3438
H -0.7956 -2.8682 -0.1094
C 0.8507 -1.9489 0.9441
F 0.4024 2.8501 -0.3798
H 1.3921 -2.8937 1.0131
H -1.4990 3.3399 0.0455
O 1.1880 0.4128 1.1393
S -0.4682 0.2425 -1.7456
H 2.6570 -0.9675 1.5637
H 2.2890 -0.7814 -0.1545
H -2.4689 1.3925 -1.1506
H 0.4534 -2.1948 -1.1683
C -0.9510 -0.7870 -0.3766
H 0.2780 -1.8283 1.8643
H -1.4204 2.3380 -2.2284
O -1.8533 -0.5043 0.3710
C -0.9105 2.4420 -0.1395
H -0.9016 1.8076 0.7420
H 1.4624 1.0877 0.5149
SMILES: O=C(CCCO)SCCF